## Computed geometry (isolated molecules, Å, at the energy minimum)

### O=C(CC(F)F)O/N=C\[SiH3], C4H7F2NO2Si

17
O=C(CC(F)F)O/N=C\[SiH3]
O -1.05 0.27 1.94
C -0.60 0.38 0.84
C -0.94 1.49 -0.12
C -2.09 2.31 0.41
F -3.24 1.61 0.29
F -2.21 3.43 -0.37
O 0.31 -0.55 0.43
N 0.86 -0.30 -0.86
C 1.66 -1.26 -1.14
Si 2.03 -2.74 -0.04
H -0.07 2.12 -0.27
H -1.20 1.08 -1.10
H -1.98 2.62 1.44
H 2.12 -1.12 -2.12
H 2.95 -3.60 -0.80
H 0.78 -3.46 0.24
H 2.67 -2.28 1.20

Rotational constants (GHz): 3.040, 0.437, 0.404

### O=C(CC1CC1)O/N=C\C1CC1, C9H13NO2

25
O=C(CC1CC1)O/N=C\C1CC1
O 2.43 0.12 0.49
C 1.23 0.08 0.53
C 0.39 0.44 1.73
C 1.23 0.96 2.85
C 0.57 1.80 3.91
C 1.52 2.43 2.93
O 0.59 -0.35 -0.60
N -0.82 -0.37 -0.49
C -1.34 -0.84 -1.56
C -0.67 -1.34 -2.76
C -1.32 -2.50 -3.48
C -1.37 -1.14 -4.08
H -0.17 -0.45 2.02
H -0.36 1.17 1.42
H 2.02 0.30 3.18
H 0.90 1.69 4.93
H -0.48 2.01 3.79
H 1.10 3.06 2.15
H 2.49 2.74 3.28
H -2.42 -0.87 -1.52
H 0.41 -1.30 -2.75
H -2.23 -2.90 -3.05
H -0.66 -3.23 -3.92
H -0.75 -0.92 -4.93
H -2.31 -0.61 -4.06

Rotational constants (GHz): 3.057, 0.339, 0.321